**Bonds broken and formed, calculated (gas phase, 298.15 K, bond dissociation enthalpies in kJ/mol, ±2 kJ/mol)**

CCc1ccccc1C#CCO + O -> CCO + OCC#Cc1ccccc1; broken C-C in CCc1ccccc1C#CCO 436.3, O-H in O 496.4; formed C-O in CCO 392.7, C-H in OCC#Cc1ccccc1 476.2; ΔH 932.7 - 868.9 = 63.8 kJ/mol

NCOC(=O)CCl + [H][H] -> O=C(O)CCl + CN; broken O-C in NCOC(=O)CCl 368.5, H-H in [H][H] 435.4; formed O-H in O=C(O)CCl 460.4, C-H in CN 387.8; ΔH 803.9 - 848.2 = -44.3 kJ/mol